Computed reaction enthalpies from bond strengths (isolated molecules, 298.15 K, bond dissociation enthalpies in kJ/mol, from a machine-learned potential, ±3 kJ/mol)

COCNS(=O)(=O)c1cccc(C)c1 + C (methane) -> CC (ethane) + Cc1cccc(S(=O)(=O)NCO)c1; broken C-O in COCNS(=O)(=O)c1cccc(C)c1 353.7, C-H in C (methane) 438.0; formed C-C in CC (ethane) 376.5, O-H in Cc1cccc(S(=O)(=O)NCO)c1 451.3; ΔH 791.7 - 827.8 = -36.1 kJ/mol

COCNS(=O)(=O)c1cccc(N(C)C)c1 + Cl (hydrogen chloride) -> COC(Cl)NS(=O)(=O)c1cccc(N(C)C)c1 + [H][H] (hydrogen); broken C-H in COCNS(=O)(=O)c1cccc(N(C)C)c1 395.7, Cl-H in Cl (hydrogen chloride) 431.1; formed C-Cl in COC(Cl)NS(=O)(=O)c1cccc(N(C)C)c1 338.7, H-H in [H][H] (hydrogen) 435.4; ΔH 826.8 - 774.1 = 52.7 kJ/mol

COCNS(=O)(=O)c1cccc(OC(C)=O)c1 + CCl (chloromethane) -> COC (dimethyl ether) + CC(=O)Oc1cccc(S(=O)(=O)NCCl)c1; broken O-C in COCNS(=O)(=O)c1cccc(OC(C)=O)c1 352.8, C-Cl in CCl (chloromethane) 349.7; formed O-C in COC (dimethyl ether) 349.5, C-Cl in CC(=O)Oc1cccc(S(=O)(=O)NCCl)c1 333.8; ΔH 702.5 - 683.3 = 19.2 kJ/mol

COCNS(=O)(=O)c1cccc(S(C)(=O)=O)c1 + C (methane) -> CS(C)(=O)=O (dimethyl sulfone) + COCNS(=O)(=O)c1ccccc1; broken S-C in COCNS(=O)(=O)c1cccc(S(C)(=O)=O)c1 350.4, C-H in C (methane) 438.0; formed S-C in CS(C)(=O)=O (dimethyl sulfone) 302.3, C-H in COCNS(=O)(=O)c1ccccc1 476.5; ΔH 788.4 - 778.8 = 9.6 kJ/mol

COCNS(=O)(=O)c1ccccc1 + [H][H] (hydrogen) -> O=S(=O)(NCO)c1ccccc1 + C (methane); broken O-C in COCNS(=O)(=O)c1ccccc1 353.6, H-H in [H][H] (hydrogen) 435.4; formed O-H in O=S(=O)(NCO)c1ccccc1 451.3, C-H in C (methane) 438.0; ΔH 789.0 - 889.3 = -100.3 kJ/mol

COc1cccc(S(=O)(=O)NCC(C)(C)C)c1 + S (hydrogen sulfide) -> CS (methanethiol) + CC(C)(C)CNS(=O)(=O)c1cccc(O)c1; broken C-O in COc1cccc(S(=O)(=O)NCC(C)(C)C)c1 282.2, S-H in S (hydrogen sulfide) 380.5; formed C-S in CS (methanethiol) 311.1, O-H in CC(C)(C)CNS(=O)(=O)c1cccc(O)c1 374.8; ΔH 662.7 - 685.9 = -23.2 kJ/mol